Calculated positions (pm), a relaxed molecule. Atoms in no particular order

{"atoms": ["H", "H", "H", "H", "C", "F", "O", "C", "H", "C", "O", "C", "C", "H", "F", "O", "O", "B", "F", "O"],
 "positions": [[132.8, -149.1, 32.2], [-170.0, -103.1, 31.0], [-91.6, -212.7, -80.5], [199.6, 83.6, 22.1], [34.5, -38.1, 190.8], [-126.1, 225.2, -240.9], [231.0, 112.8, 108.4], [36.1, -145.1, 82.3], [103.4, 88.9, 393.5], [-137.0, 105.7, -295.6], [-148.4, 6.8, -200.5], [-75.4, -123.9, -19.1], [-44.8, -10.6, -112.1], [19.7, -240.3, 132.8], [-33.9, 85.0, -375.4], [-59.8, -35.5, 268.5], [54.3, 56.4, -113.4], [152.5, 71.1, 209.5], [-247.7, 101.4, -367.0], [170.6, 121.9, 333.3]]}

Bonds of each atom but hydrogen, with their lengths:
C5: C8 152.4, O16 122.2, B18 161.9
F6: C10 131.9
O7: H4 96.4, B18 134.6
C8: H1 109.0, C5 152.4, C12 152.2, H14 109.0
C10: F6 131.9, O11 137.7, F15 132.0, F19 131.8
O11: C10 137.7, C13 137.3
C12: H2 109.0, H3 109.2, C8 152.2, C13 149.7
C13: O11 137.3, C12 149.7, O17 119.6
F15: C10 132.0
O16: C5 122.2
O17: C13 119.6
B18: C5 161.9, O7 134.6, O20 135.0
F19: C10 131.8
O20: H9 96.1, B18 135.0

Double bonds: C5=O16, C13=O17

SMILES: O=C(CCC(=O)B(O)O)OC(F)(F)F

Atoms in the order of the SMILES: O17, C13, C12, C8, C5, O16, B18, O20, O7, O11, C10, F15, F6, F19